## Bond lengths and angles of O=C(Cc1cnns1)N1[C@@H]2CCCC[C@@H]2[C@H]2CS[C@@H]21, computed (gas phase, atoms numbered as in the SMILES, hydrogens last)

| bond | length (Å) |
| --- | --- |
| O1=C2 | 1.219 |
| C2-C3 | 1.523 |
| C3-C4 | 1.498 |
| C4:C5 | 1.371 |
| C5:N6 | 1.364 |
| N6:N7 | 1.286 |
| N7:S8 | 1.687 |
| C2-N9 | 1.358 |
| N9-C10 | 1.497 |
| C10-C11 | 1.527 |
| C11-C12 | 1.522 |
| C12-C13 | 1.523 |
| C13-C14 | 1.524 |
| C14-C15 | 1.525 |
| C15-C16 | 1.523 |
| C16-C17 | 1.537 |
| C17-S18 | 1.871 |
| S18-C19 | 1.859 |
| S8:C4 | 1.696 |
| C19-N9 | 1.436 |
| C15-C10 | 1.569 |
| C19-C16 | 1.499 |
| C3-H20 | 1.090 |
| C3-H21 | 1.088 |
| C5-H22 | 1.079 |
| C10-H23 | 1.090 |
| C11-H24 | 1.090 |
| C11-H25 | 1.093 |
| C12-H26 | 1.094 |
| C12-H27 | 1.090 |
| C13-H28 | 1.090 |
| C13-H29 | 1.094 |
| C14-H30 | 1.092 |
| C14-H31 | 1.093 |
| C15-H32 | 1.093 |
| C16-H33 | 1.092 |
| C17-H34 | 1.088 |
| C17-H35 | 1.084 |
| C19-H36 | 1.094 |

| angle | value (degrees) |
| --- | --- |
| O1-C2-C3 | 121.5 |
| O1-C2-N9 | 123.0 |
| C3-C2-N9 | 115.5 |
| C2-C3-C4 | 110.1 |
| C3-C4-C5 | 128.0 |
| C3-C4-S8 | 125.0 |
| C5-C4-S8 | 106.9 |
| C4-C5-N6 | 114.8 |
| C5-N6-N7 | 113.7 |
| N6-N7-S8 | 111.4 |
| N7-S8-C4 | 93.1 |
| C2-N9-C10 | 120.6 |
| C2-N9-C19 | 126.3 |
| C10-N9-C19 | 107.4 |